Relaxed molecules, calculated positions (Å). Atoms in the order of the SMILES, hydrogens last

**C(=C\c1ccccc1)/c1ccccc1**

Bonds of each atom but hydrogen, with their lengths:
C1: C2 1.342, C9 1.465, H15 1.084
C2: C1 1.342, C3 1.464, H16 1.085
C3: C2 1.464, C4 1.399, C8 1.400
C4: C3 1.399, C5 1.389, H17 1.082
C5: C4 1.389, C6 1.390, H18 1.082
C6: C5 1.390, C7 1.393, H19 1.080
C7: C6 1.393, C8 1.386, H20 1.081
C8: C3 1.400, C7 1.386, H21 1.081
C9: C1 1.465, C10 1.399, C14 1.402
C10: C9 1.399, C11 1.389, H22 1.083
C11: C10 1.389, C12 1.389, H23 1.081
C12: C11 1.389, C13 1.394, H24 1.081
C13: C12 1.394, C14 1.386, H25 1.081
C14: C9 1.402, C13 1.386, H26 1.081

Double bond: C1=C2
Aromatic bonds: C3:C4, C3:C8, C4:C5, C5:C6, C6:C7, C7:C8, C9:C10, C9:C14, C10:C11, C11:C12, C12:C13, C13:C14

C1=C2 E: C9 and C3 on opposite sides

C1: at (0.106, 0.569, -0.337)
C2: at (-0.105, -0.571, 0.339)
C3: at (-1.366, -0.995, 0.951)
C4: at (-1.409, -2.230, 1.606)
C5: at (-2.576, -2.685, 2.207)
C6: at (-3.728, -1.909, 2.165)
C7: at (-3.700, -0.677, 1.516)
C8: at (-2.535, -0.225, 0.916)
C9: at (1.366, 0.995, -0.950)
C10: at (1.409, 2.230, -1.605)
C11: at (2.575, 2.686, -2.207)
C12: at (3.727, 1.911, -2.167)
C13: at (3.700, 0.677, -1.519)
C14: at (2.536, 0.224, -0.918)
H15: at (-0.713, 1.269, -0.460)
H16: at (0.715, -1.270, 0.463)
H17: at (-0.514, -2.837, 1.642)
H18: at (-2.585, -3.644, 2.707)
H19: at (-4.637, -2.258, 2.632)
H20: at (-4.591, -0.066, 1.480)
H21: at (-2.538, 0.735, 0.420)
H22: at (0.512, 2.836, -1.639)
H23: at (2.582, 3.645, -2.705)
H24: at (4.637, 2.260, -2.635)
H25: at (4.592, 0.067, -1.484)
H26: at (2.540, -0.736, -0.422)

**C=C[C@@H](O)SC#N**

Bonds of each atom but hydrogen, with their lengths:
C1: C2 1.330, H8 1.078, H9 1.079
C2: C1 1.330, C3 1.492, H10 1.081
C3: C2 1.492, O4 1.384, S5 1.869, H11 1.091
O4: C3 1.384, H12 0.962
S5: C3 1.869, C6 1.688
C6: S5 1.688, N7 1.163
N7: C6 1.163

Double bond: C1=C2
Triple bond: C6#N7

C3 [C@@H]: H11, O4, S5 clockwise seen from C2

C1: at (-1.988, 0.216, 0.951)
C2: at (-1.289, -0.324, -0.044)
C3: at (0.114, 0.071, -0.363)
O4: at (0.520, 1.141, 0.415)
S5: at (1.140, -1.459, -0.047)
C6: at (2.583, -0.811, -0.636)
N7: at (3.555, -0.303, -1.024)
H8: at (-1.561, 0.984, 1.576)
H9: at (-3.001, -0.101, 1.144)
H10: at (-1.710, -1.094, -0.676)
H11: at (0.238, 0.266, -1.429)
H12: at (1.398, 1.414, 0.133)